# Reaction energies (computed, isolated molecules, 298.15 K, machine-learned potential, ±0.03 eV)

reaction: type | reaction enthalpy (eV) | Gibbs energy of reaction (eV)
CC(C)(CCl)c1conn1 + hydrogen chloride, Cl = CC(C)(C)c1conn1 + chlorine, ClCl: reverse of the chlorination of a saturated carbon | 1.223 | 1.199
CC(C)(C)c1nnoc1[N+](=O)[O-] + water, O = CC(C)(C)c1conn1 + nitric acid, O[N+](=O)[O-]: reverse of the nitration of the aromatic ring with nitric acid | 0.697 | 0.612
ethane, CC + CC(C)c1conn1 = CC(C)(C)c1conn1 + methane, C: reverse of the exchange of groups with methane | -0.237 | -0.175
CC(C)(C)c1nnoc1Cl + hydrogen chloride, Cl = CC(C)(C)c1conn1 + chlorine, ClCl: reverse of the chlorination of the aromatic ring | 1.016 | 0.983
CCc1cnc(F)cc1[N+](=O)[O-] + water, O = CCc1ccc(F)nc1 + nitric acid, O[N+](=O)[O-]: reverse of the nitration of the aromatic ring with nitric acid | 1.089 | 1.010
CCc1cnc(F)cc1Cl + hydrogen chloride, Cl = CCc1ccc(F)nc1 + chlorine, ClCl: reverse of the chlorination of the aromatic ring | 1.269 | 1.232
ethane, CC + Cc1ccc(F)nc1 = CCc1ccc(F)nc1 + methane, C: reverse of the exchange of groups with methane | -0.111 | -0.058
CCc1cnc(F)c(Cl)c1 + hydrogen chloride, Cl = CCc1ccc(F)nc1 + chlorine, ClCl: reverse of the chlorination of the aromatic ring | 1.137 | 1.114
Fc1ccc(CCCl)cn1 + hydrogen chloride, Cl = CCc1ccc(F)nc1 + chlorine, ClCl: reverse of the chlorination of a saturated carbon | 1.226 | 1.192
CCc1cnc(F)c([N+](=O)[O-])c1 + water, O = CCc1ccc(F)nc1 + nitric acid, O[N+](=O)[O-]: reverse of the nitration of the aromatic ring with nitric acid | 0.967 | 0.909
CC(Cl)c1ccc(F)nc1 + hydrogen chloride, Cl = CCc1ccc(F)nc1 + chlorine, ClCl: reverse of the chlorination of a saturated carbon | 1.288 | 1.252